## Calculated reaction energies (isolated molecules, 298.15 K, ±0.03 eV)

| reaction | type | ΔH (eV) |
| --- | --- | --- |
| CC(O)(O)C1(C(O)c2nnc(C#N)[nH]2)CCCO1 -> CC(=O)C1(C(O)c2nnc(C#N)[nH]2)CCCO1 + water (O) | reverse of the hydration of the carbonyl group | 0.329 |
| ethanol (CCO) + O=CNc1cccc(Cl)c1 -> O=C(CO)Nc1cccc(Cl)c1 + methane (C) | reverse of the exchange of groups with methane | -0.407 |
| C#Cc1ccc(-c2ccc([N+](=O)[O-])o2)[nH]1 + water (O) -> C#Cc1ccc(-c2ccco2)[nH]1 + nitric acid (O[N+](=O)[O-]) | reverse of the nitration of the aromatic ring with nitric acid | 1.138 |
| O=C(CF)C(Cl)CCS -> O=C(C=CCS)CF + hydrogen chloride (Cl) | reverse of the addition of hydrogen chloride to the C=C bond | 0.492 |